Geometry (calculated, isolated molecules, Å, at the energy minimum)

25
C9H13F3
H 0.316 -2.045 -1.136
H -1.413 1.566 0.967
C -1.266 -0.564 1.102
H 2.531 -1.165 -1.684
C -0.620 0.818 1.047
H 1.640 -0.582 0.522
H -2.703 -0.150 -0.440
H 1.824 0.288 -2.390
H 0.101 -1.452 -2.778
H 0.237 1.820 -0.676
C 1.695 -0.471 -1.615
C -1.779 -0.720 -0.330
F 0.814 2.359 2.105
C 0.146 1.209 2.282
F 1.043 0.292 2.669
H -1.095 0.452 -2.033
H -1.998 -1.754 -0.594
H 2.350 0.925 -0.036
C -0.668 -0.119 -1.209
C 0.335 -1.147 -1.760
H -2.047 -0.643 1.855
H -0.506 -1.316 1.325
C 0.169 0.812 -0.271
C 1.575 0.190 -0.245
F -0.682 1.395 3.322
SMILES: FC(F)(F)[C@@H]1CC[C@@H]2CCC[C@@H]21

25
C9H13F3
H 0.182 1.575 -1.864
C -0.467 -1.512 -1.154
H 0.073 1.271 1.781
F -2.134 1.389 0.406
C 0.951 -1.624 1.143
H 0.425 -1.845 -1.688
H -2.135 -0.207 -1.641
H -0.993 -0.798 0.791
H 1.490 0.112 -0.643
H 1.086 -0.455 3.002
F -0.791 3.017 -0.032
C 0.562 0.343 -0.105
H 0.554 -2.420 1.770
H -0.916 -0.234 -2.896
C -1.060 -0.246 -1.818
H 2.546 -0.415 2.040
H -1.181 -2.334 -1.145
C 0.948 0.877 1.267
H 1.699 1.663 1.240
C -0.079 -0.997 0.219
C -0.373 0.980 -1.139
C 1.459 -0.410 1.980
H 1.767 -2.045 0.551
C -1.381 1.936 -0.562
F -2.230 2.380 -1.502
SMILES: FC(F)(F)[C@@H]1CC[C@H]2CCC[C@@H]21

25
C9H13F3
H 2.961 0.742 -1.195
H -1.146 1.556 -1.174
C 2.001 0.611 -0.700
C -0.684 1.416 0.933
H 0.237 1.561 1.503
F -2.273 -2.330 0.041
H 1.244 -0.630 -2.283
C -0.486 -0.932 0.709
F -0.304 -3.200 0.093
C -0.340 1.177 -0.546
H -2.372 0.068 0.987
H 2.193 0.528 0.373
C -0.202 -0.372 -0.696
H 0.452 -1.032 1.262
C -1.358 0.125 1.385
H 1.261 2.670 -0.432
F -1.335 -2.754 1.932
C 1.230 -0.613 -1.192
H 1.018 1.981 -2.035
C 1.019 1.752 -0.968
H -1.303 2.299 1.082
H 1.637 -1.561 -0.842
H -0.939 -0.768 -1.393
H -1.408 0.007 2.465
C -1.101 -2.302 0.692
SMILES: FC(F)(F)[C@@H]1CC[C@H]2CCC[C@H]21

18
C4H11NOSi
Si -1.436 1.630 0.970
H 2.646 -0.894 1.395
C 0.141 -0.167 -0.488
H 1.456 0.348 1.780
H -2.686 0.922 0.646
C -0.617 -2.163 -1.466
H -0.941 1.166 2.281
O -0.757 -0.753 -1.312
H -1.696 3.081 1.042
H -0.532 1.668 -1.306
H 0.764 1.843 -0.115
C 1.967 -0.164 0.962
C -0.146 1.295 -0.358
N 1.042 -0.854 0.078
H -1.418 -2.460 -2.135
H 2.568 0.573 0.423
H 0.353 -2.407 -1.892
H -0.710 -2.663 -0.505
SMILES: C/N=C(\C[SiH3])OC

29
C9H17ClOS
H 1.210 -2.983 1.351
O 1.725 -1.386 0.136
C -1.591 0.760 -1.115
H -3.392 1.189 0.014
H -2.008 -0.886 0.212
H 3.243 -1.756 2.956
C 2.430 -0.042 1.892
H 0.138 2.046 -0.879
H -1.698 -0.587 -2.817
H -0.516 -1.089 -0.699
Cl 4.100 0.322 1.356
H -0.736 2.277 -2.391
H 1.746 0.617 -0.090
H -2.729 0.841 -2.958
H -2.009 2.200 0.450
C 2.048 -2.304 1.193
H 0.295 0.859 -2.187
C -1.134 -0.359 -0.173
H -3.197 -0.482 -1.887
C -0.398 1.528 -1.675
S -0.193 0.146 1.292
H 2.914 -2.872 0.864
C -2.523 1.719 -0.381
H 2.154 0.732 2.600
H 1.499 -1.506 3.137
C -2.348 0.091 -2.263
C 2.334 -1.459 2.442
H -2.880 2.496 -1.058
C 1.516 -0.114 0.678
SMILES: CC(C)(C)CS[C@@H]1OCC[C@H]1Cl

23
C6H11NO4S
H -2.616 -0.514 -0.802
H 3.283 1.458 -0.012
C 0.000 -1.351 -0.053
N -0.973 -0.548 2.121
H -2.741 0.529 0.613
O -1.777 -0.796 3.002
H 1.644 2.023 0.404
H -0.156 -0.560 -2.070
O 1.617 1.482 -2.317
H -0.530 1.513 0.119
H -1.869 -1.984 0.950
C -1.277 -1.098 0.752
H 0.869 -1.398 0.598
H 2.213 0.425 0.977
C -2.043 -0.016 -0.019
C -0.946 0.848 -0.637
C 2.255 1.156 0.176
S 1.729 0.432 -1.346
H -0.069 -2.307 -0.565
H -1.291 1.453 -1.471
C 0.087 -0.194 -1.070
O 2.569 -0.703 -1.605
O 0.022 0.152 2.255
SMILES: CS(=O)(=O)[C@@H]1CC[C@H]([N+](=O)[O-])C1